Conformers of CN(/C=C\c1ccc(C#N)cc1)CCC#N (calculated, gas phase, atoms numbered as in the SMILES, hydrogens last, ±0.4 kJ/mol)

conformer: shape, relative energy (kJ/mol)
- 1: C1-N2-C3-C4 -23°; C3-C4-C5-C6 146°; C1-N2-C13-C14 102°; N2-C13-C14-C15 -56°, 0.0
- 2: C1-N2-C3-C4 -174°; C3-C4-C5-C6 29°; C1-N2-C13-C14 64°; N2-C13-C14-C15 57°, 2.2
- 3: C1-N2-C3-C4 20°; C3-C4-C5-C6 -141°; C1-N2-C13-C14 -69°; N2-C13-C14-C15 -55°, 2.8
- 4: C1-N2-C3-C4 17°; C3-C4-C5-C6 41°; C1-N2-C13-C14 -85°; N2-C13-C14-C15 180°, 5.3